# Proton affinities (calculated, isolated molecules, 298.15 K, ±2 kJ/mol)

## NC(=O)N1CCNC1

| ion formed | atom | proton affinity (kJ/mol) |
| --- | --- | --- |
| NC(=O)N1CC[NH2+]C1 | N | 935 |
| NC(=[OH+])N1CCNC1 | O | 916 |

## NC(=O)NN(B(O)O)c1cccc(F)c1

| ion formed | atom | proton affinity (kJ/mol) |
| --- | --- | --- |
| NC(=[OH+])NN(B(O)O)c1cccc(F)c1 | O | 863 |
| NC(=O)N[NH+](B(O)O)c1cccc(F)c1 | N | 862 |

## NC(=O)NS(=O)(=O)c1ccno1

| ion formed | atom | proton affinity (kJ/mol) |
| --- | --- | --- |
| NC(=[OH+])NS(=O)(=O)c1ccno1 | O | 845 |
| NC(=O)NS(=O)(=O)c1cc[nH+]o1 | N | 817 |

## NC(=O)Nc1ccns1

| ion formed | atom | proton affinity (kJ/mol) |
| --- | --- | --- |
| NC(=O)Nc1cc[nH+]s1 | N | 952 |
| NC(=[OH+])Nc1ccns1 | O | 859 |

## NC(=O)Nc1nc(Cl)nnc1O

| ion formed | atom | proton affinity (kJ/mol) |
| --- | --- | --- |
| NC(=O)Nc1nc(Cl)n[nH+]c1O | N | 905 |
| NC(=O)Nc1nc(Cl)[nH+]nc1O | N | 898 |
| NC(=O)Nc1[nH+]c(Cl)nnc1O | N | 872 |
| NC(=[OH+])Nc1nc(Cl)nnc1O | O | 861 |

## NC(=O)Nc1nnno1

| ion formed | atom | proton affinity (kJ/mol) |
| --- | --- | --- |
| NC(=O)Nc1[nH+]nno1 | N | 846 |
| NC(=[OH+])Nc1nnno1 | O | 826 |
| NC(=O)Nc1n[nH+]no1 | N | 766 |
| NC(=O)Nc1nn[nH+]o1 | N | 740 |